Conformers of C=C(C)C[C@H](CC)CO (calculated, isolated molecules, atoms numbered as in the SMILES, hydrogens last, machine-learned potential, ±0.004 eV)

conformer,shape,relative energy (eV)
1,C1-C2-C4-C5 -116°; C2-C4-C5-C6 -176°; C4-C5-C6-C7 167°; C4-C5-C8-O9 -73°; C5-C8-O9-H25 66°,0.000
2,C1-C2-C4-C5 121°; C2-C4-C5-C6 -58°; C4-C5-C6-C7 178°; C4-C5-C8-O9 67°; C5-C8-O9-H25 -179°,0.041
3,C1-C2-C4-C5 120°; C2-C4-C5-C6 -59°; C4-C5-C6-C7 177°; C4-C5-C8-O9 68°; C5-C8-O9-H25 -69°,0.048
4,C1-C2-C4-C5 -110°; C2-C4-C5-C6 -173°; C4-C5-C6-C7 68°; C4-C5-C8-O9 61°; C5-C8-O9-H25 69°,0.053
5,C1-C2-C4-C5 -118°; C2-C4-C5-C6 -171°; C4-C5-C6-C7 -64°; C4-C5-C8-O9 179°; C5-C8-O9-H25 68°,0.077